Isomers (computed, gas phase, 298.15 K):

C12H12FNO3 (±1.1 kJ/mol):

| isomer | relative enthalpy (kJ/mol) |
| --- | --- |
| CC(=O)N/C(O)=C/C(=O)Cc1ccc(F)cc1 | 6 |
| CC(=O)N/C(O)=C\C(=O)Cc1ccc(F)cc1 | 0 |

C11H14N2O4 (±3 kJ/mol):

| isomer | relative enthalpy (kJ/mol) |
| --- | --- |
| CC(C)(C)N(C(=O)O)c1ccc([N+](=O)[O-])cc1 | 224 |
| CO[C@]12CCCC[C@H]1c1onc(C(=O)O)c1N2 | 210 |
| CC(=O)OCNC(=O)[C@H](N)Oc1ccccc1 | 0 |
| CC(C)[C@H](Nc1ccc([N+](=O)[O-])cc1)C(=O)O | 233 |
| COC(=O)[C@H](N)C(=O)NCOc1ccccc1 | 28 |

C12H9N3O (±1.1 kJ/mol):

| isomer | relative enthalpy (kJ/mol) |
| --- | --- |
| N#CCCC(=O)/N=C\c1ccc(C#N)cc1 | 9 |
| N#CCCC(=O)/N=C/c1ccc(C#N)cc1 | 0 |

C8H9NOSi (±2 kJ/mol):

| isomer | relative enthalpy (kJ/mol) |
| --- | --- |
| C#CCO[SiH2]c1ccncc1 | 154 |
| N#Cc1ccc(CO[SiH3])cc1 | 0 |

C12H15NO (±3 kJ/mol):

| isomer | relative enthalpy (kJ/mol) |
| --- | --- |
| C=Cc1c(C(C)=O)cccc1N(C)C | 187 |
| CC(=O)Nc1cccc2c1CCCC2 | 0 |
| COc1cccc(C(C)(C)C)c1C#N | 129 |
| C=Cc1cnc(C=O)cc1C(C)(C)C | 156 |
| CC(C)c1cc2ccc(CN)cc2o1 | 91 |
| CC(C)c1ccc2cc(CN)oc2c1 | 92 |
| CC(=O)Nc1cccc(C2CCC2)c1 | 100 |
| CCOc1ccc(C#CN(C)C)cc1 | 323 |

C4H9Cl2N (±1.4 kJ/mol):

| isomer | relative enthalpy (kJ/mol) |
| --- | --- |
| NCCCC(Cl)Cl | 19 |
| N[C@H](CCl)CCCl | 0 |
| CN(C)[C@H](Cl)CCl | 36 |
| NCC[C@H](Cl)CCl | 6 |
| CN(C)CC(Cl)Cl | 73 |

C12H11F3O (±1.1 kJ/mol):

| isomer | relative enthalpy (kJ/mol) |
| --- | --- |
| CC(=O)/C=C/Cc1ccc(C(F)(F)F)cc1 | 0 |
| CC(=O)/C=C\Cc1ccc(C(F)(F)F)cc1 | 5 |

C8H5FN4O2 (±3 kJ/mol):

| isomer | relative enthalpy (kJ/mol) |
| --- | --- |
| Nc1cnc2c(C(=O)O)cc(F)nc2n1 | 0 |
| O=C(Oc1ncc[nH]1)c1cc(F)ncn1 | 113 |